Geometry, calculated (isolated molecules, Å, at the energy minimum)

24
C7H9F6NO
C 0.3480 0.9754 -0.8863
C -0.5087 -0.4734 0.9176
H 0.2172 -1.2084 -0.9745
H 0.4654 0.6798 2.4905
C 0.6144 1.5890 0.5000
H -1.1569 -2.3826 0.9059
C -0.3729 -0.3650 -0.6118
F 2.2241 1.9321 -1.9247
C 0.6184 0.3978 1.4522
H 1.5346 2.1681 0.5245
F -1.5775 -0.4081 -2.6393
H 1.5549 -0.1556 1.3739
F -2.5048 0.5835 -0.9707
F -2.3573 -1.5669 -0.9967
O -0.6964 -1.9119 2.7280
H -0.2057 2.2625 0.7465
H 0.0829 -2.3293 3.1005
H -0.2585 1.6331 -1.5070
F 1.4059 0.1565 -2.8293
C 1.6264 0.7651 -1.6598
N -0.3891 -1.8663 1.3236
F 2.5101 0.0134 -0.9866
C -1.7048 -0.4368 -1.3116
H -1.4697 -0.0522 1.2351

Structure: ON[C@H]1CC[C@@H](C(F)(F)F)[C@@H]1C(F)(F)F